## Electron affinities of radicals (calculated, isolated molecules, 298.15 K, ±0.5 kcal/mol)

radical	anion	electron affinity (kcal/mol)
CN(C)C([NH])Cc1ccc(Cl)cc1	CN(C)C([NH-])Cc1ccc(Cl)cc1	35.4
[CH2]C(=O)CC(=O)c1ccccc1	[CH2-]C(=O)CC(=O)c1ccccc1	53.0
CC(=O)[CH]C(=O)c1ccccc1	CC(=O)[CH-]C(=O)c1ccccc1	68.5
CSCC=CC(=O)[CH]C=O	CSCC=CC(=O)[CH-]C=O	72.0
C[C](C#N)Sc1cc(C#N)oc1F	C[C-](C#N)Sc1cc(C#N)oc1F	55.0
CC1C[C](C#N)CO1	CC1C[C-](C#N)CO1	35.0
[NH]c1ccc(NC(=O)O)cc1	[NH-]c1ccc(NC(=O)O)cc1	39.8
Nc1ccc([N]C(=O)O)cc1	Nc1ccc([N-]C(=O)O)cc1	58.3